## Heats of reaction (computed, isolated molecules, 298.15 K, ±0.7 kcal/mol)

reaction	type	ΔH (kcal/mol)
OC(F)=CC(O)(O)Cc1ccc(C(F)(F)F)cc1 -> O=C(C=C(O)F)Cc1ccc(C(F)(F)F)cc1 + O	reverse of the hydration of the carbonyl group	-5.2
O=C(CF)C(Br)C(O)OC(F)(F)F -> O=C(C=C(O)OC(F)(F)F)CF + Br	reverse of the addition of hydrogen bromide to the C=C bond	-1.6
O=C(CC1CC1)CC(O)(O)[N+](=O)[O-] -> O=C(C=C(O)[N+](=O)[O-])CC1CC1 + O	reverse of the addition of water to the C=C bond	17.3